**Enthalpies of isomers of C8H15N3O4S (calculated, isolated molecules, 298.15 K, from a machine-learned potential, ±3 kJ/mol)**

isomer: enthalpy above the lowest of these (kJ/mol)
NC[C@@]1(C(N)=O)CO[C@@H]2[C@H](C1)[C@H]2S(N)(=O)=O: 93.1
CC(=O)N[C@@]1(S(N)(=O)=O)C[C@H]2NCC[C@H]2O1: 0.0
CO[C@@H]1CSN[C@@]1(OC)/C(=N/O)NC(C)=O: 245.9